Torsional energies (calculated, gas phase, the rest relaxed at each angle, atoms numbered as in the SMILES, hydrogens last, ±0.1 kcal/mol):

**C[C@@](O)(C#N)c1ccc(C#N)cc1**

C1-C2-C6-C7 angle (degrees): relative energy (kcal/mol)
0: 1.6
60: 0.8
120: 0.3
180: 1.6
240: 0.8
300: 0.3

**CC(C)(C)/C=C/C1CC1**

C1-C2-C5-C6 angle (degrees): relative energy (kcal/mol)
0: 0.0
60: 2.0
120: 0.0
180: 2.0
240: 0.0
300: 2.0

**CC(=O)/C=C/C(F)F**

C1-C2-C4-C5 angle (degrees): relative energy (kcal/mol)
0: 0.1
60: 3.1
120: 2.7
180: 0.0
240: 2.7
300: 3.1